Geometry (calculated, isolated molecules, Å, at the energy minimum):

C#CC/C=C/C=C\C=C\B(O)O, C9H11BO2

23
C#CC/C=C/C=C\C=C\B(O)O
C -0.331 -0.288 1.812
B -0.918 -2.217 3.356
H -1.315 -1.988 5.258
C -0.690 -0.714 3.039
C 0.535 0.775 -0.918
C 0.441 0.991 -4.467
H 0.400 -0.298 -0.862
C 0.283 1.569 0.268
C 1.216 0.521 -3.317
H 1.058 2.392 -2.152
C -0.201 1.401 -5.401
H -0.809 0.040 3.814
H -0.246 1.816 2.277
H 2.278 0.592 -3.565
C 0.929 1.318 -2.078
H 0.423 2.638 0.158
H -0.208 -1.032 1.033
O -0.789 -3.134 2.356
O -1.244 -2.682 4.603
H -0.947 -4.025 2.673
H 1.001 -0.533 -3.137
H -0.767 1.755 -6.226
C -0.099 1.101 1.476

Rotational constants (GHz): 2.197, 0.252, 0.233

C[C@@](CO)(CC#N)[C@@]1(O)CCNC1, C9H16N2O2

29
C[C@@](CO)(CC#N)[C@@]1(O)CCNC1
H -1.378 -1.989 2.363
C 0.802 -1.471 0.815
C -0.850 0.025 1.724
H -1.296 -1.492 -1.079
C 0.266 -0.033 0.664
H -1.564 -0.258 -2.308
H -1.227 2.098 -0.093
H -0.673 -1.031 3.660
N -1.191 2.625 -3.201
H 1.395 -1.232 2.714
O 1.269 0.862 1.149
H 1.832 -1.557 0.473
C 0.950 -0.000 -1.776
N 0.690 -1.780 2.236
H 0.648 0.334 -2.772
H 0.445 2.417 -0.524
C -1.399 -0.421 -1.243
H 1.081 -1.085 -1.803
H -1.846 0.029 1.288
O 2.169 0.637 -1.395
C -0.624 -1.234 2.593
H 1.983 0.860 0.500
H -0.725 0.941 2.297
H 0.188 -2.182 0.258
H -2.292 -0.082 -0.723
C -0.870 2.309 -2.136
C -0.157 0.344 -0.780
H 2.817 0.507 -2.088
C -0.443 1.859 -0.812

Rotational constants (GHz): 1.455, 0.556, 0.499

C[C@@](CO)(CC#N)[C@]1(O)CCNC1, C9H16N2O2

29
C[C@@](CO)(CC#N)[C@]1(O)CCNC1
C 0.674 -0.434 -0.235
H -0.113 0.584 2.304
H 1.224 1.311 0.967
C 1.694 0.606 0.291
H -0.321 2.142 -0.544
H -2.556 -1.540 0.406
H -2.453 0.828 0.690
H -1.914 0.680 -0.973
N -2.707 -0.858 3.298
N 0.980 1.304 -1.802
C -1.565 0.817 0.056
H -0.396 -0.257 -2.180
H 2.471 2.376 -0.751
C -0.716 -0.401 0.463
H 1.166 1.605 -2.750
C 2.176 1.349 -0.954
C -1.719 -0.649 2.734
O 1.289 -1.706 -0.029
O -0.935 2.068 0.205
C -0.489 -0.387 1.988
H 1.309 -0.753 -2.256
C 0.588 -0.104 -1.743
H -1.539 -1.781 -1.009
H 0.247 -1.145 2.256
H 2.496 0.089 0.811
H 0.743 -2.380 -0.440
H 3.020 0.823 -1.414
C -1.524 -1.642 0.073
H -1.128 -2.545 0.539

Rotational constants (GHz): 1.380, 0.598, 0.539

CC[C@@H](CN)Cc1ccc(C#N)cc1, C12H16N2

30
CC[C@@H](CN)Cc1ccc(C#N)cc1
C -1.409 2.444 2.534
H -1.398 -0.300 -0.633
H -1.870 -2.561 -0.508
H 2.213 -2.162 -3.712
C -1.601 1.070 2.684
C -0.772 0.182 2.013
C 0.699 -0.487 -1.037
C 0.257 0.643 1.190
N -0.892 -2.308 -0.541
H -2.396 0.708 3.320
H -0.923 -0.884 2.116
C -0.737 -0.989 -1.159
H 2.697 -0.955 -1.639
C 1.413 -1.596 -3.236
N -2.961 4.114 3.767
H 1.237 2.393 0.424
H 0.484 -2.142 -3.398
C -0.382 2.921 1.716
H -1.034 -0.968 -2.213
C -2.266 3.367 3.219
C 1.702 -1.392 -1.754
H 1.327 -0.640 -3.752
C 1.123 -0.320 0.430
H 1.091 -1.297 0.912
H 0.729 0.499 -1.516
H 2.158 0.028 0.452
H -0.434 -3.016 -1.099
C 0.439 2.021 1.054
H 1.740 -2.358 -1.244
H -0.235 3.985 1.610

Rotational constants (GHz): 1.831, 0.296, 0.277

CS(=O)(=O)c1conc1N, C4H6N2O3S

16
CS(=O)(=O)c1conc1N
C -0.031 1.447 -1.612
N 1.562 -1.551 0.003
H 0.991 1.077 -1.626
N 1.014 -0.952 2.217
H 2.177 -2.244 0.397
H -0.393 1.606 -2.626
C -0.361 -0.098 0.637
O -0.887 -0.990 -1.687
H -0.119 2.355 -1.024
S -1.069 0.206 -0.912
C -0.768 0.341 1.853
H 1.046 -1.872 -0.803
H -1.587 0.969 2.157
O -2.371 0.760 -0.708
C 0.772 -0.920 0.930
O 0.023 -0.135 2.804

Rotational constants (GHz): 2.084, 0.992, 0.791

C=C(C)C/N=C(\CCCl)OC, C8H14ClNO

25
C=C(C)C/N=C(\CCCl)OC
C 2.885 -0.749 1.357
N 0.670 0.477 0.694
H -3.920 1.058 0.927
H -0.398 2.232 0.800
C 1.299 -0.802 -2.536
C -1.810 0.658 0.832
H -2.856 -0.896 1.783
C 0.405 -0.991 -1.325
H -2.896 2.496 1.011
C -3.008 1.514 0.549
H 0.244 -2.063 -1.192
H -0.564 -0.527 -1.489
O 2.150 -1.180 0.213
C -0.509 1.244 0.348
H 2.275 -0.827 2.254
H -3.122 1.679 -0.524
H 3.197 0.286 1.237
H 2.282 -1.229 -2.368
Cl 1.543 0.936 -2.882
C -1.898 -0.517 1.455
H 3.744 -1.408 1.415
H -1.020 -1.112 1.664
H -0.586 1.421 -0.732
H 0.854 -1.235 -3.425
C 1.037 -0.466 -0.065

Rotational constants (GHz): 1.087, 0.632, 0.472